Computed deprotonation enthalpies (isolated molecules, 298.15 K, from a machine-learned potential, ±0.5 kcal/mol):

COC(C)(C)CS

ion formed: atom | deprotonation enthalpy (kcal/mol)
COC(C)(C)C[S-]: S | 351.1

CN(C)c1cscc1O

CN(C)c1cscc1[O-]: O | 348.9

NNC(O)c1cnns1

NNC([O-])c1cnns1: O | 345.7
N[N-]C(O)c1cnns1: N | 365.2

CS(=O)(=O)CC(=O)CS

CS(=O)(=O)[CH-]C(=O)CS: C | 333.5
CS(=O)(=O)CC(=O)C[S-]: S | 333.6
CS(=O)(=O)CC(=O)[CH-]S: C | 339.9
[CH2-]S(=O)(=O)CC(=O)CS: C | 356.0

NC(=O)CC(=O)CCl

NC(=O)[CH-]C(=O)CCl: C | 332.3
NC(=O)CC(=O)[CH-]Cl: C | 340.4
[NH-]C(=O)CC(=O)CCl: N | 347.6

O=C(O)c1cc(F)no1

O=C([O-])c1cc(F)no1: O | 325.8